Conformers (calculated, isolated molecules, atoms numbered as in the SMILES, hydrogens last, ±0.4 kJ/mol)

**C=C(C)C[SiH2]O**

conformer	shape	energy above the lowest (kJ/mol)
1	C1-C2-C4-Si5 91°; C2-C4-Si5-O6 -56°; C4-Si5-O6-H16 40°	0.00
2	C1-C2-C4-Si5 84°; C2-C4-Si5-O6 47°; C4-Si5-O6-H16 -73°	4.44
3	C1-C2-C4-Si5 85°; C2-C4-Si5-O6 168°; C4-Si5-O6-H16 74°	5.41
4	C1-C2-C4-Si5 -101°; C2-C4-Si5-O6 -64°; C4-Si5-O6-H16 -74°	6.64
5	C1-C2-C4-Si5 113°; C2-C4-Si5-O6 80°; C4-Si5-O6-H16 -70°	8.92

**C#C[C@@H]1[C@@H]2CCCN[C@@]23C[C@H](CC)CC[C@@H]13**

conformer	shape	energy above the lowest (kJ/mol)
1	C10-C11-C12-C13 173°	0.00
2	C10-C11-C12-C13 65°	1.22
3	C10-C11-C12-C13 175°	7.31
4	C10-C11-C12-C13 66°	8.38
5	C10-C11-C12-C13 -61°	9.59

**C#C[C@@H]1[C@@H]2CCCN[C@]23C[C@@H](CC)CC[C@@H]13**

conformer	shape	energy above the lowest (kJ/mol)
1	C10-C11-C12-C13 -62°	0.00
2	C10-C11-C12-C13 -171°	1.63
3	C10-C11-C12-C13 68°	2.86
4	C10-C11-C12-C13 67°	5.36
5	C10-C11-C12-C13 70°	9.05

**C#C[C@@H]1[C@@H]2CCCN[C@]23C[C@H](CC)CC[C@@H]13**

conformer	shape	energy above the lowest (kJ/mol)
1	C10-C11-C12-C13 60°	0.00
2	C10-C11-C12-C13 171°	0.23
3	C10-C11-C12-C13 60°	3.13
4	C10-C11-C12-C13 60°	9.32
5	C10-C11-C12-C13 170°	9.54

**NS(=O)(=O)[C@@H]1C[C@@H]2CCCC[C@@H]2CCO1**

conformer	shape	energy above the lowest (kJ/mol)
1	H16-N1-S2-O3 175°; N1-S2-C5-C6 71°; C6 on C7 axial; C13 on C12 equatorial	0.00
2	H16-N1-S2-O3 -12°; N1-S2-C5-C6 64°; C6 on C7 axial; C13 on C12 equatorial	1.46
3	H16-N1-S2-O3 -172°; N1-S2-C5-C6 177°; C6 on C7 equatorial; C13 on C12 axial	1.84
4	H16-N1-S2-O3 14°; N1-S2-C5-C6 -177°; C6 on C7 equatorial; C13 on C12 axial	4.45
5	H16-N1-S2-O3 115°; N1-S2-C5-C6 64°; C6 on C7 axial; C13 on C12 equatorial	9.11

**NS(=O)(=O)[C@@H]1C[C@@H]2CCCC[C@H]2CCO1**

conformer	shape	energy above the lowest (kJ/mol)
1	H16-N1-S2-O3 -175°; N1-S2-C5-C6 180°; C6 on C7 equatorial; C13 on C12 equatorial	0.00
2	H16-N1-S2-O3 16°; N1-S2-C5-C6 -174°; C6 on C7 equatorial; C13 on C12 equatorial	2.39
3	H16-N1-S2-O3 126°; N1-S2-C5-C6 -60°; C6 on C7 equatorial; C13 on C12 equatorial	10.28
4	H16-N1-S2-O3 150°; N1-S2-C5-C6 -179°; C6 on C7 equatorial; C13 on C12 equatorial	21.55